Computed proton affinities (gas phase, 298.15 K, machine-learned potential, ±0.6 kcal/mol)

**CS(=O)(=O)C(O)NC(=O)c1ccccc1**

ion formed,atom,proton affinity (kcal/mol)
CS(=O)(=O)C(O)NC(=[OH+])c1ccccc1,O,214.2

**CS(=O)(=O)C(S)NC(=O)c1ccccc1**

ion formed,atom,proton affinity (kcal/mol)
CS(=O)(=O)C(S)NC(=[OH+])c1ccccc1,O,211.5

**CS(=O)(=O)CNC(=O)c1ccccc1**

ion formed,atom,proton affinity (kcal/mol)
CS(=O)(=O)CNC(=[OH+])c1ccccc1,O,213.9

**CSC(C#N)NC(=O)c1ccccc1**

ion formed,atom,proton affinity (kcal/mol)
CSC(C#N)NC(=[OH+])c1ccccc1,O,207.8
C[SH+]C(C#N)NC(=O)c1ccccc1,S,196.5

**CSC(C)NC(=O)c1ccccc1**

ion formed,atom,proton affinity (kcal/mol)
CSC(C)NC(=[OH+])c1ccccc1,O,220.2

**CSC(CN)NC(=O)c1ccccc1**

ion formed,atom,proton affinity (kcal/mol)
CSC(C[NH3+])NC(=O)c1ccccc1,N,233.8
C[SH+]C(CN)NC(=O)c1ccccc1,S,213.6

**CSC(Cl)NC(=O)c1ccccc1**

ion formed,atom,proton affinity (kcal/mol)
CSC(Cl)NC(=[OH+])c1ccccc1,O,212.8
C[SH+]C(Cl)NC(=O)c1ccccc1,S,201.5

**CSC(F)NC(=O)c1ccccc1**

ion formed,atom,proton affinity (kcal/mol)
CSC(F)NC(=[OH+])c1ccccc1,O,212.4
C[SH+]C(F)NC(=O)c1ccccc1,S,199.3